Isomers, calculated (gas phase, 298.15 K)

**C9H16O3S (±0.6 kcal/mol)**

| isomer | ΔH relative to the lowest isomer listed (kcal/mol) |
| --- | --- |
| COC(=O)C[C@@]1(CO)CCCCS1 | 0.0 |
| O=C(O)[C@@]1(CO)CCCCCSC1 | 1.8 |
| COC(=O)S[C@@H]1CCCC[C@@H]1OC | 8.2 |
| CS(=O)(=O)[C@@H]1CC[C@H]2CCO[C@H]2C1 | 12.4 |
| CS(=O)(=O)[C@@H]1CC[C@H]2CCCO[C@H]21 | 14.0 |
| CS(=O)(=O)[C@@H]1CC[C@H]2COCC[C@H]21 | 16.1 |
| CCO[C@@H]1SC[C@@H]2CCO[C@@H]2[C@@H]1O | 22.2 |
| CCO[C@@H]1C[C@@]2(OC)[C@@H](S)CO[C@@H]12 | 52.8 |

**C13H16O (±0.2 kcal/mol)**

| isomer | ΔH relative to the lowest isomer listed (kcal/mol) |
| --- | --- |
| OCc1cccc(/C=C/CC2CC2)c1 | 0.0 |
| OCc1cccc(/C=C\CC2CC2)c1 | 2.0 |

**C8H12OS (±0.2 kcal/mol)**

| isomer | ΔH relative to the lowest isomer listed (kcal/mol) |
| --- | --- |
| OCC[C@H]1C=C[C@@H](S)C=C1 | 0.0 |
| OCC[C@H]1C=C[C@H](S)C=C1 | 0.5 |

**C6H6N2O3 (±0.5 kcal/mol)**

| isomer | ΔH relative to the lowest isomer listed (kcal/mol) |
| --- | --- |
| CC(=O)c1cc(C(=O)O)[nH]n1 | 0.0 |
| CC(=O)Oc1cc(C=O)n[nH]1 | 18.7 |
| O=[N+]([O-])c1cncc(CO)c1 | 77.6 |
| COc1cncc([N+](=O)[O-])c1 | 83.5 |
| COc1cnccc1[N+](=O)[O-] | 89.2 |

**C4H2F3N3O2 (±0.5 kcal/mol)**

| isomer | ΔH relative to the lowest isomer listed (kcal/mol) |
| --- | --- |
| Oc1nnc(C(F)(F)F)nc1O | 0.0 |
| O=[N+]([O-])c1nc(C(F)(F)F)c[nH]1 | 47.4 |
| O=[N+]([O-])c1c[nH]c(C(F)(F)F)n1 | 48.3 |
| O=[N+]([O-])c1cc(C(F)(F)F)n[nH]1 | 59.9 |
| O=[N+]([O-])c1cc(C(F)(F)F)[nH]n1 | 61.2 |

**C9H12OS (±0.2 kcal/mol)**

| isomer | ΔH relative to the lowest isomer listed (kcal/mol) |
| --- | --- |
| C#CC[C@@H](C=C)OC/C=C/S | 0.0 |
| C#CC[C@@H](C=C)OC/C=C\S | 0.1 |